**Computed effects of one substituent (isolated molecules, 298.15 K, from a machine-learned potential, ±2 kJ/mol)**

Bond dissociation enthalpy

substituent: molecule; product; bond dissociation enthalpy (kJ/mol)
- formyl: NC(=O)c1cccc(S(=O)(=O)NCC=O)c1; NC(=O)c1cccc(S(=O)(=O)N[CH]C=O)c1 + [H]; 337
- vinyl: C=CCNS(=O)(=O)c1cccc(C(N)=O)c1; C=C[CH]NS(=O)(=O)c1cccc(C(N)=O)c1 + [H]; 337
- acetyl: CC(=O)CNS(=O)(=O)c1cccc(C(N)=O)c1; CC(=O)[CH]NS(=O)(=O)c1cccc(C(N)=O)c1 + [H]; 350
- ethynyl: C#CCNS(=O)(=O)c1cccc(C(N)=O)c1; C#C[CH]NS(=O)(=O)c1cccc(C(N)=O)c1 + [H]; 354
- cyano: N#CCNS(=O)(=O)c1cccc(C(N)=O)c1; N#C[CH]NS(=O)(=O)c1cccc(C(N)=O)c1 + [H]; 364
- carboxy: NC(=O)c1cccc(S(=O)(=O)NCC(=O)O)c1; NC(=O)c1cccc(S(=O)(=O)N[CH]C(=O)O)c1 + [H]; 364
- carbamoyl: NC(=O)CNS(=O)(=O)c1cccc(C(N)=O)c1; NC(=O)[CH]NS(=O)(=O)c1cccc(C(N)=O)c1 + [H]; 367
- methoxycarbonyl: COC(=O)CNS(=O)(=O)c1cccc(C(N)=O)c1; COC(=O)[CH]NS(=O)(=O)c1cccc(C(N)=O)c1 + [H]; 368
- methylthio: CSCNS(=O)(=O)c1cccc(C(N)=O)c1; CS[CH]NS(=O)(=O)c1cccc(C(N)=O)c1 + [H]; 382
- dimethylamino: CN(C)CNS(=O)(=O)c1cccc(C(N)=O)c1; CN(C)[CH]NS(=O)(=O)c1cccc(C(N)=O)c1 + [H]; 384
- mercapto: NC(=O)c1cccc(S(=O)(=O)NCS)c1; NC(=O)c1cccc(S(=O)(=O)N[CH]S)c1 + [H]; 385
- nitro: NC(=O)c1cccc(S(=O)(=O)NC[N+](=O)[O-])c1; NC(=O)c1cccc(S(=O)(=O)N[CH][N+](=O)[O-])c1 + [H]; 387
- amino: NCNS(=O)(=O)c1cccc(C(N)=O)c1; N[CH]NS(=O)(=O)c1cccc(C(N)=O)c1 + [H]; 387
- hydroxymethyl: NC(=O)c1cccc(S(=O)(=O)NCCO)c1; NC(=O)c1cccc(S(=O)(=O)N[CH]CO)c1 + [H]; 392
- methoxy: COCNS(=O)(=O)c1cccc(C(N)=O)c1; CO[CH]NS(=O)(=O)c1cccc(C(N)=O)c1 + [H]; 393
- cyclopropyl: NC(=O)c1cccc(S(=O)(=O)NCC2CC2)c1; NC(=O)c1cccc(S(=O)(=O)N[CH]C2CC2)c1 + [H]; 393
- aminomethyl: NCCNS(=O)(=O)c1cccc(C(N)=O)c1; NC[CH]NS(=O)(=O)c1cccc(C(N)=O)c1 + [H]; 394
- methyl: CCNS(=O)(=O)c1cccc(C(N)=O)c1; C[CH]NS(=O)(=O)c1cccc(C(N)=O)c1 + [H]; 395
- methylsulfonyl: CS(=O)(=O)CNS(=O)(=O)c1cccc(C(N)=O)c1; CS(=O)(=O)[CH]NS(=O)(=O)c1cccc(C(N)=O)c1 + [H]; 395
- ethyl: CCCNS(=O)(=O)c1cccc(C(N)=O)c1; CC[CH]NS(=O)(=O)c1cccc(C(N)=O)c1 + [H]; 396
- hydroxy: NC(=O)c1cccc(S(=O)(=O)NCO)c1; NC(=O)c1cccc(S(=O)(=O)N[CH]O)c1 + [H]; 398
- isopropyl: CC(C)CNS(=O)(=O)c1cccc(C(N)=O)c1; CC(C)[CH]NS(=O)(=O)c1cccc(C(N)=O)c1 + [H]; 398
- tert-butyl: CC(C)(C)CNS(=O)(=O)c1cccc(C(N)=O)c1; CC(C)(C)[CH]NS(=O)(=O)c1cccc(C(N)=O)c1 + [H]; 400
- H: CNS(=O)(=O)c1cccc(C(N)=O)c1; [CH2]NS(=O)(=O)c1cccc(C(N)=O)c1 + [H]; 402
- acetamido: CC(=O)NCNS(=O)(=O)c1cccc(C(N)=O)c1; CC(=O)N[CH]NS(=O)(=O)c1cccc(C(N)=O)c1 + [H]; 402
- chloro: NC(=O)c1cccc(S(=O)(=O)NCCl)c1; NC(=O)c1cccc(S(=O)(=O)N[CH]Cl)c1 + [H]; 402
- bromo: NC(=O)c1cccc(S(=O)(=O)NCBr)c1; NC(=O)c1cccc(S(=O)(=O)N[CH]Br)c1 + [H]; 403
- trifluoromethyl: NC(=O)c1cccc(S(=O)(=O)NCC(F)(F)F)c1; NC(=O)c1cccc(S(=O)(=O)N[CH]C(F)(F)F)c1 + [H]; 403
- acetoxy: CC(=O)OCNS(=O)(=O)c1cccc(C(N)=O)c1; CC(=O)O[CH]NS(=O)(=O)c1cccc(C(N)=O)c1 + [H]; 420
- fluoro: NC(=O)c1cccc(S(=O)(=O)NCF)c1; NC(=O)c1cccc(S(=O)(=O)N[CH]F)c1 + [H]; 421

- ethynyl: C#CC(N)C(=O)NCC#N; C#C[CH]C(=O)NCC#N + [NH2]; 297
- vinyl: C=CC(N)C(=O)NCC#N; C=C[CH]C(=O)NCC#N + [NH2]; 302
- mercapto: N#CCNC(=O)C(N)S; N#CCNC(=O)[CH]S + [NH2]; 310
- methylthio: CSC(N)C(=O)NCC#N; CS[CH]C(=O)NCC#N + [NH2]; 317
- cyano: N#CCNC(=O)C(N)C#N; N#C[CH]C(=O)NCC#N + [NH2]; 318
- phenyl: N#CCNC(=O)C(N)c1ccccc1; N#CCNC(=O)[CH]c1ccccc1 + [NH2]; 319
- amino: N#CCNC(=O)C(N)N; N#CCNC(=O)[CH]N + [NH2]; 325
- acetamido: CC(=O)NC(N)C(=O)NCC#N; CC(=O)N[CH]C(=O)NCC#N + [NH2]; 325
- dimethylamino: CN(C)C(N)C(=O)NCC#N; CN(C)[CH]C(=O)NCC#N + [NH2]; 330
- methoxycarbonyl: COC(=O)C(N)C(=O)NCC#N; COC(=O)[CH]C(=O)NCC#N + [NH2]; 331
- formyl: N#CCNC(=O)C(N)C=O; N#CCNC(=O)[CH]C=O + [NH2]; 335
- acetyl: CC(=O)C(N)C(=O)NCC#N; CC(=O)[CH]C(=O)NCC#N + [NH2]; 335
- hydroxy: N#CCNC(=O)C(N)O; N#CCNC(=O)[CH]O + [NH2]; 335
- cyclopropyl: N#CCNC(=O)C(N)C1CC1; N#CCNC(=O)[CH]C1CC1 + [NH2]; 336
- methoxy: COC(N)C(=O)NCC#N; CO[CH]C(=O)NCC#N + [NH2]; 336
- carboxy: N#CCNC(=O)C(N)C(=O)O; N#CCNC(=O)[CH]C(=O)O + [NH2]; 346
- bromo: N#CCNC(=O)C(N)Br; N#CCNC(=O)[CH]Br + [NH2]; 346
- methyl: CC(N)C(=O)NCC#N; C[CH]C(=O)NCC#N + [NH2]; 346
- tert-butyl: CC(C)(C)C(N)C(=O)NCC#N; CC(C)(C)[CH]C(=O)NCC#N + [NH2]; 347
- chloro: N#CCNC(=O)C(N)Cl; N#CCNC(=O)[CH]Cl + [NH2]; 348
- ethyl: CCC(N)C(=O)NCC#N; CC[CH]C(=O)NCC#N + [NH2]; 348
- isopropyl: CC(C)C(N)C(=O)NCC#N; CC(C)[CH]C(=O)NCC#N + [NH2]; 349
- H: N#CCNC(=O)CN; [CH2]C(=O)NCC#N + [NH2]; 356
- aminomethyl: N#CCNC(=O)C(N)CN; N#CCNC(=O)[CH]CN + [NH2]; 356
- carbamoyl: N#CCNC(=O)C(N)C(N)=O; N#CCNC(=O)[CH]C(N)=O + [NH2]; 356
- benzyl: N#CCNC(=O)C(N)Cc1ccccc1; N#CCNC(=O)[CH]Cc1ccccc1 + [NH2]; 356
- hydroxymethyl: N#CCNC(=O)C(N)CO; N#CCNC(=O)[CH]CO + [NH2]; 358
- acetoxy: CC(=O)OC(N)C(=O)NCC#N; CC(=O)O[CH]C(=O)NCC#N + [NH2]; 360
- nitro: N#CCNC(=O)C(N)[N+](=O)[O-]; N#CCNC(=O)[CH][N+](=O)[O-] + [NH2]; 367
- trifluoromethyl: N#CCNC(=O)C(N)C(F)(F)F; N#CCNC(=O)[CH]C(F)(F)F + [NH2]; 370
- fluoro: N#CCNC(=O)C(N)F; N#CCNC(=O)[CH]F + [NH2]; 370
- methylsulfonyl: CS(=O)(=O)C(N)C(=O)NCC#N; CS(=O)(=O)[CH]C(=O)NCC#N + [NH2]; 372

Deprotonation enthalpy

substituent: molecule; product; deprotonation enthalpy (kJ/mol)
- nitro: CN(C)N1CCC([N+](=O)[O-])CC1=O; CN(C)N1CC[C-]([N+](=O)[O-])CC1=O; 1459
- formyl: CN(C)N1CCC(C=O)CC1=O; CN(C)N1CC[C-](C=O)CC1=O; 1482
- carboxy: CN(C)N1CCC(C(=O)O)CC1=O; CN(C)N1CC[C-](C(=O)O)CC1=O; 1503
- acetyl: CC(=O)C1CCN(N(C)C)C(=O)C1; CC(=O)[C-]1CCN(N(C)C)C(=O)C1; 1503
- methylsulfonyl: CN(C)N1CCC(S(C)(=O)=O)CC1=O; CN(C)N1CC[C-](S(C)(=O)=O)CC1=O; 1508
- methoxycarbonyl: COC(=O)C1CCN(N(C)C)C(=O)C1; COC(=O)[C-]1CCN(N(C)C)C(=O)C1; 1517
- cyano: CN(C)N1CCC(C#N)CC1=O; CN(C)N1CC[C-](C#N)CC1=O; 1524
- carbamoyl: CN(C)N1CCC(C(N)=O)CC1=O; CN(C)N1CC[C-](C(N)=O)CC1=O; 1535